Conformers (calculated, gas phase, atoms numbered as in the SMILES, hydrogens last, ±0.1 kcal/mol):

CC/C=N\OC(=O)COc1ccccc1

conformer: shape, ΔE (kcal/mol)
1: C1-C2-C3-N4 87°; C3-N4-O5-C6 -172°; N4-O5-C6-O7 -1°; O5-C6-C8-O9 -16°; C6-C8-O9-C10 -69°, 0.00
2: C1-C2-C3-N4 -80°; C3-N4-O5-C6 -153°; N4-O5-C6-O7 4°; O5-C6-C8-O9 -13°; C6-C8-O9-C10 -66°, 0.22

CC/C=N/OC(=O)CP(C)C

1: C1-C2-C3-N4 -118°; C3-N4-O5-C6 175°; N4-O5-C6-O7 -5°; O5-C6-C8-P9 -98°; C6-C8-P9-C10 -59°, 0.00
2: C1-C2-C3-N4 -120°; C3-N4-O5-C6 -173°; N4-O5-C6-O7 6°; O5-C6-C8-P9 98°; C6-C8-P9-C10 -40°, 0.00
3: C1-C2-C3-N4 -116°; C3-N4-O5-C6 -178°; N4-O5-C6-O7 178°; O5-C6-C8-P9 -95°; C6-C8-P9-C10 -59°, 0.40
4: C1-C2-C3-N4 118°; C3-N4-O5-C6 171°; N4-O5-C6-O7 178°; O5-C6-C8-P9 -80°; C6-C8-P9-C10 -70°, 1.23

CC/C=N\OC(=O)CP(C)C

1: C1-C2-C3-N4 -82°; C3-N4-O5-C6 -180°; N4-O5-C6-O7 179°; O5-C6-C8-P9 -94°; C6-C8-P9-C10 41°, 0.00
2: C1-C2-C3-N4 87°; C3-N4-O5-C6 174°; N4-O5-C6-O7 -4°; O5-C6-C8-P9 -97°; C6-C8-P9-C10 -57°, 0.14
3: C1-C2-C3-N4 82°; C3-N4-O5-C6 177°; N4-O5-C6-O7 179°; O5-C6-C8-P9 -94°; C6-C8-P9-C10 42°, 0.16
4: C1-C2-C3-N4 -115°; C3-N4-O5-C6 -174°; N4-O5-C6-O7 -2°; O5-C6-C8-P9 -96°; C6-C8-P9-C10 -59°, 0.57
5: C1-C2-C3-N4 -82°; C3-N4-O5-C6 174°; N4-O5-C6-O7 178°; O5-C6-C8-P9 -83°; C6-C8-P9-C10 -76°, 1.06

CC/C=N\OC(=O)C[Si](C)(C)C

1: C1-C2-C3-N4 82°; C3-N4-O5-C6 176°; N4-O5-C6-O7 178°; O5-C6-C8-Si9 -91°; C6-C8-Si9-C10 175°, 0.00
2: C1-C2-C3-N4 -81°; C3-N4-O5-C6 -179°; N4-O5-C6-O7 -174°; O5-C6-C8-Si9 -80°; C6-C8-Si9-C10 -116°, 0.13
3: C1-C2-C3-N4 86°; C3-N4-O5-C6 175°; N4-O5-C6-O7 -4°; O5-C6-C8-Si9 -95°; C6-C8-Si9-C10 176°, 0.24
4: C1-C2-C3-N4 -83°; C3-N4-O5-C6 -174°; N4-O5-C6-O7 -1°; O5-C6-C8-Si9 -89°; C6-C8-Si9-C10 -61°, 0.43
5: C1-C2-C3-N4 -134°; C3-N4-O5-C6 179°; N4-O5-C6-O7 -3°; O5-C6-C8-Si9 -92°; C6-C8-Si9-C10 58°, 0.75

CC/C=N\OC(=O)Cc1ccc(C)cc1

1: C1-C2-C3-N4 79°; C3-N4-O5-C6 -158°; N4-O5-C6-O7 1°; O5-C6-C8-C9 -59°; C6-C8-C9-C10 -69°, 0.00
2: C1-C2-C3-N4 -79°; C3-N4-O5-C6 164°; N4-O5-C6-O7 -1°; O5-C6-C8-C9 51°; C6-C8-C9-C10 73°, 0.01
3: C1-C2-C3-N4 -81°; C3-N4-O5-C6 173°; N4-O5-C6-O7 178°; O5-C6-C8-C9 -77°; C6-C8-C9-C10 -60°, 0.33
4: C1-C2-C3-N4 -81°; C3-N4-O5-C6 158°; N4-O5-C6-O7 172°; O5-C6-C8-C9 -70°; C6-C8-C9-C10 123°, 0.36
5: C1-C2-C3-N4 -85°; C3-N4-O5-C6 -167°; N4-O5-C6-O7 0°; O5-C6-C8-C9 -80°; C6-C8-C9-C10 111°, 0.84

CC/C=N/OC(=O)Cc1ccc(N)cc1

1: C1-C2-C3-N4 3°; C3-N4-O5-C6 175°; N4-O5-C6-O7 -180°; O5-C6-C8-C9 -76°; C6-C8-C9-C10 -52°, 0.00
2: C1-C2-C3-N4 -112°; C3-N4-O5-C6 -160°; N4-O5-C6-O7 -177°; O5-C6-C8-C9 69°; C6-C8-C9-C10 54°, 0.07
3: C1-C2-C3-N4 114°; C3-N4-O5-C6 164°; N4-O5-C6-O7 177°; O5-C6-C8-C9 -71°; C6-C8-C9-C10 -59°, 0.11
4: C1-C2-C3-N4 -115°; C3-N4-O5-C6 175°; N4-O5-C6-O7 179°; O5-C6-C8-C9 -77°; C6-C8-C9-C10 120°, 0.50
5: C1-C2-C3-N4 -121°; C3-N4-O5-C6 164°; N4-O5-C6-O7 -1°; O5-C6-C8-C9 78°; C6-C8-C9-C10 68°, 0.71